## Conformers (calculated, isolated molecules, atoms numbered as in the SMILES, hydrogens last, machine-learned potential, ±0.1 kcal/mol)

### CN1C[C@H]2CC[C@H](S[C@@H]3C[C@@H](Br)CN3)CC[C@H]2[C@@H](Br)C1

{"conformer": "1", "shape": "C6-C7-S8-C9 57°; C7-S8-C9-C10 179°", "relative_energy_kcal_per_mol": 0.00}
{"conformer": "2", "shape": "C6-C7-S8-C9 157°; C7-S8-C9-C10 -82°", "relative_energy_kcal_per_mol": 0.51}
{"conformer": "3", "shape": "C6-C7-S8-C9 65°; C7-S8-C9-C10 -101°", "relative_energy_kcal_per_mol": 0.77}
{"conformer": "4", "shape": "C6-C7-S8-C9 -61°; C7-S8-C9-C10 -153°", "relative_energy_kcal_per_mol": 1.12}
{"conformer": "5", "shape": "C6-C7-S8-C9 61°; C7-S8-C9-C10 -177°; C1 on N2 equatorial; C5 on C4 axial; C16 on C17 equatorial; Br19 on C18 axial", "relative_energy_kcal_per_mol": 2.05}

### O=C1NC(=O)[C@H](C2CC2)[C@H]1c1cccs1

{"conformer": "1", "shape": "C4-C6-C7-C8 149°; C6-C10-C11-C12 104°", "relative_energy_kcal_per_mol": 0.00}
{"conformer": "2", "shape": "C4-C6-C7-C8 39°; C6-C10-C11-C12 -129°", "relative_energy_kcal_per_mol": 0.42}
{"conformer": "3", "shape": "C4-C6-C7-C8 -81°; C6-C10-C11-C12 23°", "relative_energy_kcal_per_mol": 0.73}

### N#CCOC(=O)Cc1ccc(Cl)cc1

{"conformer": "1", "shape": "C2-C3-O4-C5 180°; C3-O4-C5-O6 -2°; O4-C5-C7-C8 -82°; C5-C7-C8-C9 93°", "relative_energy_kcal_per_mol": 0.00}
{"conformer": "2", "shape": "C2-C3-O4-C5 -81°; C3-O4-C5-O6 1°; O4-C5-C7-C8 82°; C5-C7-C8-C9 -96°", "relative_energy_kcal_per_mol": 0.04}
{"conformer": "3", "shape": "C2-C3-O4-C5 81°; C3-O4-C5-O6 -1°; O4-C5-C7-C8 -76°; C5-C7-C8-C9 101°", "relative_energy_kcal_per_mol": 0.06}
{"conformer": "4", "shape": "C2-C3-O4-C5 -76°; C3-O4-C5-O6 -4°; O4-C5-C7-C8 -79°; C5-C7-C8-C9 -59°", "relative_energy_kcal_per_mol": 0.10}
{"conformer": "5", "shape": "C2-C3-O4-C5 -78°; C3-O4-C5-O6 -3°; O4-C5-C7-C8 -82°; C5-C7-C8-C9 -76°", "relative_energy_kcal_per_mol": 0.12}